**Conformers of C=CCC(=O)/N=C/C(N)=O (computed, gas phase, atoms numbered as in the SMILES, hydrogens last, machine-learned potential, ±0.1 kcal/mol)**

| conformer | shape | energy above the lowest (kcal/mol) |
| --- | --- | --- |
| 1 | C1-C2-C3-C4 -128°; C2-C3-C4-O5 -12°; C3-C4-N6-C7 -129°; N6-C7-C8-N9 0°; C7-C8-N9-H17 2° | 0.00 |
| 2 | C1-C2-C3-C4 -112°; C2-C3-C4-O5 133°; C3-C4-N6-C7 125°; N6-C7-C8-N9 0°; C7-C8-N9-H17 -3° | 0.19 |
| 3 | C1-C2-C3-C4 119°; C2-C3-C4-O5 81°; C3-C4-N6-C7 -127°; N6-C7-C8-N9 1°; C7-C8-N9-H17 2° | 0.61 |